Geometry (computed, gas phase, Å, at the energy minimum)

CC(=O)[C@@H]1C[N@@]1Br, C4H6BrNO:

13
C4H6BrNO
N -0.411 0.682 -1.161
C 0.191 -1.028 0.606
O 0.862 -1.980 0.938
H 1.223 -0.788 -1.297
C -1.037 -0.591 1.352
H 1.556 1.645 -1.187
H -1.142 -1.191 2.250
C 0.798 1.229 -0.540
H -0.984 0.467 1.607
H 0.606 1.765 0.379
Br -0.351 0.746 -3.052
C 0.597 -0.244 -0.603
H -1.908 -0.712 0.709

Rotational constants (GHz): 4.676, 0.789, 0.776

CC(=O)[C@@H]1C[N@@]1C(F)(F)F, C5H6F3NO:

16
C5H6F3NO
H -1.963 0.313 0.211
H -1.483 1.248 -1.295
H 0.349 -0.639 3.177
N -0.191 -0.419 -0.737
F 0.360 0.634 -2.732
C 0.175 -0.713 2.109
F 1.518 -1.040 -2.042
C 0.216 0.772 0.009
H 0.815 1.514 -0.501
H 0.774 -1.518 1.684
H -0.866 -0.961 1.907
C -1.185 0.611 -0.475
F -0.498 -1.335 -2.758
C 0.560 0.583 1.456
O 1.126 1.479 2.041
C 0.292 -0.529 -2.056

Rotational constants (GHz): 2.676, 0.781, 0.771